## Bond lengths and angles, computed (gas phase, atoms numbered as in the SMILES, hydrogens last)

### O=S(=O)(Nc1ccccc1)[C@H]1OCC[C@@H]2CCSC[C@H]21

bond: length (Å)
- O1=S2: 1.430
- S2=O3: 1.426
- S2-N4: 1.654
- N4-C5: 1.423
- C5:C6: 1.393
- C6:C7: 1.389
- C7:C8: 1.392
- C8:C9: 1.390
- C9:C10: 1.391
- S2-C11: 1.870
- C11-O12: 1.390
- O12-C13: 1.433
- C13-C14: 1.513
- C14-C15: 1.526
- C15-C16: 1.526
- C16-C17: 1.520
- C17-S18: 1.806
- S18-C19: 1.805
- C19-C20: 1.525
- C10:C5: 1.393
- C20-C11: 1.536
- C20-C15: 1.532
- N4-H21: 1.011
- C6-H22: 1.079
- C7-H23: 1.081
- C8-H24: 1.080
- C9-H25: 1.081
- C10-H26: 1.083
- C11-H27: 1.092
- C13-H28: 1.087
- C13-H29: 1.092
- C14-H30: 1.092
- C14-H31: 1.094
- C15-H32: 1.095
- C16-H33: 1.094
- C16-H34: 1.093
- C17-H35: 1.089
- C17-H36: 1.092
- C19-H37: 1.087
- C19-H38: 1.092
- C20-H39: 1.097

angle: value (degrees)
- O1-S2-O3: 121.1
- O1-S2-N4: 107.4
- O1-S2-C11: 109.7
- O3-S2-N4: 104.4
- O3-S2-C11: 107.7
- N4-S2-C11: 105.4
- S2-N4-C5: 121.0
- N4-C5-C6: 119.7
- N4-C5-C10: 120.1
- C6-C5-C10: 120.2
- C5-C6-C7: 119.4
- C6-C7-C8: 120.6
- C7-C8-C9: 119.7
- C8-C9-C10: 120.1

### O=S(=O)(Nc1ccccc1)[C@H]1OCC[C@@H]2CCSC[C@@H]21

bond: length (Å)
- O1=S2: 1.429
- S2=O3: 1.426
- S2-N4: 1.647
- N4-C5: 1.426
- C5:C6: 1.392
- C6:C7: 1.390
- C7:C8: 1.391
- C8:C9: 1.390
- C9:C10: 1.390
- S2-C11: 1.815
- C11-O12: 1.401
- O12-C13: 1.437
- C13-C14: 1.514
- C14-C15: 1.527
- C15-C16: 1.529
- C16-C17: 1.521
- C17-S18: 1.806
- S18-C19: 1.804
- C19-C20: 1.530
- C10:C5: 1.393
- C20-C11: 1.532
- C20-C15: 1.536
- N4-H21: 1.011
- C6-H22: 1.079
- C7-H23: 1.081
- C8-H24: 1.080
- C9-H25: 1.081
- C10-H26: 1.082
- C11-H27: 1.093
- C13-H28: 1.087
- C13-H29: 1.091
- C14-H30: 1.092
- C14-H31: 1.091
- C15-H32: 1.093
- C16-H33: 1.094
- C16-H34: 1.092
- C17-H35: 1.091
- C17-H36: 1.089
- C19-H37: 1.090
- C19-H38: 1.090
- C20-H39: 1.092

angle: value (degrees)
- O1-S2-O3: 121.4
- O1-S2-N4: 105.3
- O1-S2-C11: 110.2
- O3-S2-N4: 108.3
- O3-S2-C11: 106.7
- N4-S2-C11: 103.6
- S2-N4-C5: 119.8
- N4-C5-C6: 120.0
- N4-C5-C10: 119.6
- C6-C5-C10: 120.4
- C5-C6-C7: 119.3
- C6-C7-C8: 120.6
- C7-C8-C9: 119.7
- C8-C9-C10: 120.1

### N#CCC[C@H](CO)C(F)(F)F

bond: length (Å)
- N1#C2: 1.157
- C2-C3: 1.462
- C3-C4: 1.536
- C4-C5: 1.531
- C5-C6: 1.534
- C6-O7: 1.412
- C5-C8: 1.511
- C8-F9: 1.345
- C8-F10: 1.339
- C8-F11: 1.337
- C3-H12: 1.088
- C3-H13: 1.089
- C4-H14: 1.089
- C4-H15: 1.089
- C5-H16: 1.092
- C6-H17: 1.089
- C6-H18: 1.090
- O7-H19: 0.961

angle: value (degrees)
- N1-C2-C3: 176.7
- C2-C3-C4: 112.2
- C3-C4-C5: 117.3
- C4-C5-C6: 114.8
- C4-C5-C8: 112.6
- C6-C5-C8: 110.0
- C5-C6-O7: 110.5
- C5-C8-F9: 112.5
- C5-C8-F10: 112.0
- C5-C8-F11: 111.4
- F9-C8-F10: 106.7
- F9-C8-F11: 106.8
- F10-C8-F11: 107.1